Conformers, computed (gas phase, atoms numbered as in the SMILES, hydrogens last, from a machine-learned potential, ±0.1 kcal/mol):

COC(=O)[C@H]1C[C@H]2OCN[C@H]2CN1

conformer: shape | relative energy (kcal/mol)
- 1: C1-O2-C3-O4 5°; O2-C3-C5-C6 64°; hydrogen bond N10-H···O4 2.29 Å | 0.00
- 2: C1-O2-C3-O4 0°; O2-C3-C5-C6 58° | 0.77
- 3: C1-O2-C3-O4 -4°; O2-C3-C5-C6 -120° | 1.16
- 4: C1-O2-C3-O4 0°; O2-C3-C5-C6 -145° | 2.84

COC(=O)[C@H]1C[C@H]2OCN[C@@H]2CN1

- 1: C1-O2-C3-O4 1°; O2-C3-C5-C6 83°; C3 on C5 equatorial; O8 on C7 equatorial; N10 on C11 equatorial | 0.00
- 2: C1-O2-C3-O4 1°; O2-C3-C5-C6 83°; C3 on C5 equatorial; O8 on C7 equatorial; N10 on C11 equatorial | 1.07
- 3: C1-O2-C3-O4 -1°; O2-C3-C5-C6 -169°; C3 on C5 equatorial; O8 on C7 equatorial; N10 on C11 equatorial | 1.89
- 4: C1-O2-C3-O4 1°; O2-C3-C5-C6 -87°; C3 on C5 equatorial; O8 on C7 equatorial; N10 on C11 equatorial | 2.32

COC(=O)[C@H]1C[C@@H]2OCN[C@H]2CN1

- 1: C1-O2-C3-O4 0°; O2-C3-C5-C6 49°; C3 on C5 axial; O8 on C7 equatorial; N10 on C11 equatorial | 0.00
- 2: C1-O2-C3-O4 1°; O2-C3-C5-C6 -154°; C3 on C5 axial; O8 on C7 equatorial; N10 on C11 equatorial | 1.02
- 3: C1-O2-C3-O4 -1°; O2-C3-C5-C6 43°; C3 on C5 axial; O8 on C7 equatorial; N10 on C11 equatorial | 1.34
- 4: C1-O2-C3-O4 1°; O2-C3-C5-C6 72°; C3 on C5 axial; O8 on C7 equatorial; N10 on C11 equatorial | 2.18

COC(=O)[C@H]1C[C@H]2[C@@H](S(N)(=O)=O)OCO[C@H]2C1

- 1: C1-O2-C3-O4 -1°; O2-C3-C5-C6 -170°; C7-C8-S9-N10 80°; C8-S9-N10-H26 -69°; C6 on C7 axial; S9 on C8 equatorial; C17 on C16 equatorial | 0.00
- 2: C1-O2-C3-O4 1°; O2-C3-C5-C6 46°; C7-C8-S9-N10 -173°; C8-S9-N10-H26 123°; C6 on C7 axial; S9 on C8 equatorial; C17 on C16 equatorial | 1.18
- 3: C1-O2-C3-O4 -2°; O2-C3-C5-C6 -167°; C7-C8-S9-N10 75°; C8-S9-N10-H26 106°; C6 on C7 axial; S9 on C8 equatorial; C17 on C16 equatorial | 1.46
- 4: C1-O2-C3-O4 0°; O2-C3-C5-C6 45°; C7-C8-S9-N10 74°; C8-S9-N10-H26 106°; C6 on C7 axial; S9 on C8 equatorial; C17 on C16 equatorial | 1.72
- 5: C1-O2-C3-O4 0°; O2-C3-C5-C6 -65°; C7-C8-S9-N10 -172°; C8-S9-N10-H26 122°; C6 on C7 axial; S9 on C8 equatorial; C17 on C16 equatorial | 2.13

COC(=O)[C@H]1C[C@@H]2[C@@H](C1)OCO[C@H]2S(N)(=O)=O

- 1: C1-O2-C3-O4 1°; O2-C3-C5-C6 82°; O12-C13-S14-N15 -47°; C13-S14-N15-H31 -69°; C6 on C7 equatorial; C9 on C8 equatorial; S14 on C13 equatorial | 0.00
- 2: C1-O2-C3-O4 1°; O2-C3-C5-C6 83°; O12-C13-S14-N15 60°; C13-S14-N15-H31 130°; C6 on C7 equatorial; C9 on C8 equatorial; S14 on C13 equatorial | 0.73
- 3: C1-O2-C3-O4 0°; O2-C3-C5-C6 -65°; O12-C13-S14-N15 -47°; C13-S14-N15-H31 -69°; C6 on C7 equatorial; C9 on C8 equatorial; S14 on C13 equatorial | 1.20
- 4: C1-O2-C3-O4 0°; O2-C3-C5-C6 -66°; O12-C13-S14-N15 -57°; C13-S14-N15-H31 104°; C6 on C7 equatorial; C9 on C8 equatorial; S14 on C13 equatorial | 1.52
- 5: C1-O2-C3-O4 1°; O2-C3-C5-C6 83°; O12-C13-S14-N15 -169°; C13-S14-N15-H31 114°; C6 on C7 equatorial; C9 on C8 equatorial; S14 on C13 equatorial | 2.62

COC(=O)[C@H]1C[C@H]2SC[C@H]2O1

- 1: C1-O2-C3-O4 2°; O2-C3-C5-C6 55° | 0.00
- 2: C1-O2-C3-O4 -4°; O2-C3-C5-C6 -131° | 0.32
- 3: C1-O2-C3-O4 -1°; O2-C3-C5-C6 -149° | 4.68